Conformers, calculated (isolated molecules, atoms numbered as in the SMILES, hydrogens last, ±0.1 kcal/mol)

C[C@@H](Cc1ccc(C#N)cc1)OC(=O)CP(C)C:

conformer: shape | energy above the lowest (kcal/mol)
- 1: C1-C2-C3-C4 179°; C2-C3-C4-C5 71°; C1-C2-O12-C13 127°; C2-O12-C13-O14 -1°; O12-C13-C15-P16 -86° | 0.00
- 2: C1-C2-C3-C4 57°; C2-C3-C4-C5 80°; C1-C2-O12-C13 78°; C2-O12-C13-O14 0°; O12-C13-C15-P16 94° | 0.96
- 3: C1-C2-C3-C4 55°; C2-C3-C4-C5 79°; C1-C2-O12-C13 78°; C2-O12-C13-O14 0°; O12-C13-C15-P16 88° | 1.05
- 4: C1-C2-C3-C4 -67°; C2-C3-C4-C5 106°; C1-C2-O12-C13 83°; C2-O12-C13-O14 -1°; O12-C13-C15-P16 98° | 1.37
- 5: C1-C2-C3-C4 176°; C2-C3-C4-C5 82°; C1-C2-O12-C13 135°; C2-O12-C13-O14 -2°; O12-C13-C15-P16 98° | 1.80

CP(C)Nc1cnn([C@@H](N)OC(F)(F)F)c1:

- 1: C1-P2-N4-C5 -102°; P2-N4-C5-C6 164°; N7-N8-C9-N10 -40°; N8-C9-N10-H26 46°; N8-C9-O11-C12 111° | 0.00
- 2: C1-P2-N4-C5 55°; P2-N4-C5-C6 174°; N7-N8-C9-N10 -46°; N8-C9-N10-H26 47°; N8-C9-O11-C12 63° | 0.35
- 3: C1-P2-N4-C5 63°; P2-N4-C5-C6 159°; N7-N8-C9-N10 136°; N8-C9-N10-H26 179°; N8-C9-O11-C12 86° | 1.30
- 4: C1-P2-N4-C5 -96°; P2-N4-C5-C6 169°; N7-N8-C9-N10 123°; N8-C9-N10-H26 57°; N8-C9-O11-C12 73° | 1.32
- 5: C1-P2-N4-C5 -161°; P2-N4-C5-C6 33°; N7-N8-C9-N10 137°; N8-C9-N10-H26 -180°; N8-C9-O11-C12 79° | 1.49

C/N=C(\CNC(C)=O)c1ccc(C(F)(F)F)cc1:

- 1: N2-C3-C4-N5 118°; C3-C4-N5-C6 122°; C4-N5-C6-C7 -177°; N2-C3-C9-C10 162°; C11-C12-C13-F14 161° | 0.00
- 2: N2-C3-C4-N5 106°; C3-C4-N5-C6 125°; C4-N5-C6-C7 -180°; N2-C3-C9-C10 -3°; C11-C12-C13-F14 176° | 0.03
- 3: N2-C3-C4-N5 -107°; C3-C4-N5-C6 -124°; C4-N5-C6-C7 -180°; N2-C3-C9-C10 6°; C11-C12-C13-F14 25° | 0.10
- 4: N2-C3-C4-N5 117°; C3-C4-N5-C6 -85°; C4-N5-C6-C7 175°; N2-C3-C9-C10 159°; C11-C12-C13-F14 87° | 0.42
- 5: N2-C3-C4-N5 -120°; C3-C4-N5-C6 80°; C4-N5-C6-C7 -172°; N2-C3-C9-C10 22°; C11-C12-C13-F14 151° | 0.43

CO/C=C/C=C/c1ccco1:

- 1: C1-O2-C3-C4 0°; C3-C4-C5-C6 180°; C5-C6-C7-C8 -180° | 0.00
- 2: C1-O2-C3-C4 0°; C3-C4-C5-C6 180°; C5-C6-C7-C8 0° | 1.23
- 3: C1-O2-C3-C4 172°; C3-C4-C5-C6 179°; C5-C6-C7-C8 179° | 1.86
- 4: C1-O2-C3-C4 172°; C3-C4-C5-C6 179°; C5-C6-C7-C8 -1° | 3.17
- 5: C1-O2-C3-C4 -2°; C3-C4-C5-C6 -35°; C5-C6-C7-C8 176° | 3.21